Geometry (calculated, gas phase, Å, at the energy minimum)

16
C4H7NO2S2
C -0.8603 0.8412 -1.5875
H -1.5892 -1.1494 -1.7648
H -0.5963 0.4053 1.4512
O 1.9738 0.6236 1.3830
H 0.8716 1.0595 -0.4546
S 0.6149 -1.5206 -0.8791
H 1.9227 -0.9194 2.6722
H -0.0557 2.4922 -0.7553
C -0.6322 -0.6414 -1.8506
C -0.0920 -0.4518 1.8869
C 1.3820 -0.2228 2.0124
N 0.0897 1.5096 -0.9017
H -0.5320 -0.7139 2.8499
O -1.8601 1.3673 -2.0396
H -0.2979 -0.7345 -2.8860
S -0.3392 -1.9449 0.8637
SMILES: NC(=O)CSSCC=O

20
C8H10OS
H -0.2943 0.2229 -0.6864
H 2.9186 -0.3888 0.8584
H -3.4041 -1.0930 -1.6808
H -2.4729 -1.4732 0.6253
H 3.2691 0.7133 2.2342
C -1.8996 -1.0254 -0.1795
H -1.1269 -0.3457 2.2618
C 0.5512 0.8193 1.8707
C -0.4970 0.0768 1.4859
C -2.3557 -1.3798 -1.5665
C 3.0936 0.6414 1.1627
C -0.8698 -0.2235 0.1151
S 1.6536 1.6350 0.7464
C -1.5721 -0.7631 -2.6325
C -0.9151 -0.2442 -3.4986
H 3.9327 1.0644 0.6152
H -2.3304 -2.4659 -1.6848
H -0.3452 0.2132 -4.2685
O 1.9017 2.9828 1.3095
H 0.7625 1.0334 2.9123
SMILES: C#CC/C=C/C=C\[S@](C)=O

20
C8H10OS
S -1.4444 2.5723 -0.2422
C 1.3992 -4.2031 1.0301
H -2.8796 1.9861 -2.0472
C -2.9346 1.8738 -0.9661
H 1.0999 -5.2106 1.1780
C 1.7435 -3.0620 0.8554
O -1.3046 3.9353 -0.8049
H -3.7718 2.4441 -0.5708
H -0.2648 1.7904 -2.2013
C 0.4648 0.6069 -0.5887
H 2.1907 -1.4503 -0.4007
C 2.1375 -1.6650 0.6646
C 1.1975 -0.7308 1.3741
C 0.4727 0.2529 0.8202
H 1.1374 0.0743 -1.2493
H 1.1063 -0.8941 2.4404
H 3.1450 -1.5301 1.0647
H -3.0153 0.8267 -0.6808
H -0.1622 0.8397 1.4713
C -0.3169 1.5434 -1.1469
SMILES: C#CC/C=C\C=C/[S@](C)=O

20
C8H10OS
C -0.2374 0.6652 -0.4141
H 3.4497 -2.5427 3.5052
C 1.4176 0.8852 1.4253
C 0.2537 1.2045 0.8407
H -2.0907 1.7372 -0.5220
H -4.0390 0.1633 -1.5171
C 2.4432 -0.0771 0.8939
O -0.8645 -0.6974 -2.8678
H -3.0067 -1.2663 -1.1723
C -3.3273 -0.5516 -1.9269
S -1.8744 0.3284 -2.5214
H 2.0753 -0.6052 0.0166
C -1.4132 1.0085 -0.9515
C 2.8443 -1.0507 1.9106
H -0.3845 1.9249 1.3388
H 0.3532 -0.0580 -0.9646
H 3.3291 0.4796 0.5782
C 3.1649 -1.8395 2.7631
H -3.7590 -1.0618 -2.7843
H 1.6658 1.3536 2.3696
SMILES: C#CC/C=C\C=C\[S@](C)=O

43
C16H24N2O
C -3.0165 1.9118 -1.0478
H -1.5303 -1.1352 1.8364
H -0.1671 0.9529 1.0385
C 1.8864 0.6915 0.3874
H -3.0471 2.9628 -1.2958
C 2.9961 -0.3459 0.5010
H 1.4734 3.2907 -1.4374
H 2.1336 -2.1107 2.5219
H 3.8918 -0.0079 -0.0225
C -4.1842 0.0733 -0.3781
H -0.5210 -3.2078 3.0266
N -0.8239 -1.7833 1.5108
C 2.5382 -1.6812 -0.0770
H -3.0937 -1.7668 -0.1547
H 3.3129 -2.4406 0.0509
H 0.0855 -1.6093 3.4446
C -1.8226 1.1943 -1.1130
H -0.9480 3.7143 -1.0016
N -4.1827 1.3688 -0.6833
H 1.6615 0.8763 -0.6647
C 0.1069 -1.1377 0.5784
C -0.5646 -0.9947 -0.7969
H 0.1429 -0.5701 -1.5086
H 0.8631 -3.0197 -0.0556
C -1.8186 -0.1661 -0.7755
C 1.3410 -2.6460 2.0001
H 3.2746 -0.4645 1.5518
H -5.1387 -0.3511 -0.0953
H 0.8627 0.0943 2.1691
C -3.0413 -0.7182 -0.4138
H -0.8232 -2.0008 -1.1295
C -0.0297 -2.3237 2.6235
H 1.0968 2.8518 -3.1081
C -0.6252 3.1116 -1.8546
C 1.2346 -2.1813 0.5384
C 0.6299 0.2086 1.1061
H -1.3248 3.2807 -2.6772
O -0.6340 1.7348 -1.4961
H 2.3974 -1.5622 -1.1554
C 0.7842 3.4605 -2.2620
H 0.8372 4.5091 -2.5500
H 2.2093 1.6439 0.8126
H 1.5773 -3.7069 2.0563
SMILES: CCOc1cnccc1C[C@]12CCCC[C@H]1CCN2

43
C16H24N2O
C -0.7966 -1.4592 -0.4314
H -1.8678 0.5928 0.7662
C 0.9502 -1.4235 3.1869
C -0.9593 1.0364 1.1762
C 0.4096 -0.9130 0.2844
C -2.7934 -2.8032 -0.5199
H -1.4744 0.6444 -3.7284
H -2.4701 -1.3429 -3.3910
C 2.0929 -0.4906 2.6997
H -0.1929 1.5669 -0.7649
C 1.9823 1.6231 1.1004
C 1.3240 0.6652 2.0747
H 0.8702 -1.4387 4.2722
O -0.2065 -0.2555 -2.3712
C -2.2229 -1.6111 -2.3740
N -3.0732 -2.4484 -1.7722
C 0.0722 -0.0289 1.5091
H -0.5518 -0.7346 -4.3494
N -0.3231 -0.9232 2.6090
C 0.5988 1.0782 -4.1405
H 2.7191 -0.9910 1.9600
H 0.7278 3.2956 1.5719
C 0.9420 2.6744 0.6967
H 1.3492 3.3391 -0.0669
C -0.3663 2.0555 0.1956
C -1.0831 -1.0992 -1.7556
C -1.6818 -2.3416 0.1762
H 2.8461 2.1085 1.5592
H -3.4896 -3.4847 -0.0490
H 0.9408 1.2767 2.9036
H 2.7394 -0.1696 3.5149
C -0.5022 0.1451 -3.7027
H -1.5092 -2.6398 1.1997
H 1.1207 -2.4498 2.8619
H 1.0171 -0.3601 -0.4258
H 0.4226 1.4086 -5.1628
H -1.0955 2.8472 0.0152
H -0.7927 -0.3586 3.3072
H 0.6367 1.9533 -3.4942
H -1.2359 1.5446 2.1066
H 2.3516 1.0909 0.2207
H 1.0131 -1.7537 0.6308
H 1.5621 0.5740 -4.0993
SMILES: CCOc1cnccc1C[C@]12CCCC[C@@H]1CCN2